**Bond dissociation enthalpy by substituent, computed (gas phase, 298.15 K, ±2 kJ/mol)**

| substituent | molecule | product | bond dissociation enthalpy (kJ/mol) |
| --- | --- | --- | --- |
| amino | C=CN1CCC(N)C1 | C=CN1[CH]CC(N)C1 + [H] | 372 |
| formyl | C=CN1CCC(C=O)C1 | C=CN1[CH]CC(C=O)C1 + [H] | 375 |
| methylthio | C=CN1CCC(SC)C1 | C=CN1[CH]CC(SC)C1 + [H] | 373 |
| isopropyl | C=CN1CCC(C(C)C)C1 | C=CN1[CH]CC(C(C)C)C1 + [H] | 372 |
| methoxycarbonyl | C=CN1CCC(C(=O)OC)C1 | C=CN1[CH]CC(C(=O)OC)C1 + [H] | 374 |
| fluoro | C=CN1CCC(F)C1 | C=CN1[CH]CC(F)C1 + [H] | 377 |
| aminomethyl | C=CN1CCC(CN)C1 | C=CN1[CH]CC(CN)C1 + [H] | 371 |
| benzyl | C=CN1CCC(Cc2ccccc2)C1 | C=CN1[CH]CC(Cc2ccccc2)C1 + [H] | 372 |
| trifluoromethyl | C=CN1CCC(C(F)(F)F)C1 | C=CN1[CH]CC(C(F)(F)F)C1 + [H] | 374 |
| methylsulfonyl | C=CN1CCC(S(C)(=O)=O)C1 | C=CN1[CH]CC(S(C)(=O)=O)C1 + [H] | 372 |
| carbamoyl | C=CN1CCC(C(N)=O)C1 | C=CN1[CH]CC(C(N)=O)C1 + [H] | 378 |
| cyclopropyl | C=CN1CCC(C2CC2)C1 | C=CN1[CH]CC(C2CC2)C1 + [H] | 372 |

| substituent | molecule | product | bond dissociation enthalpy (kJ/mol) |
| --- | --- | --- | --- |
| ethynyl | C#Cc1cc(C(F)(F)F)n[nH]1 | C#CC1=CC(C(F)(F)F)=N[N]1 + [H] | 446 |
| hydroxymethyl | OCc1cc(C(F)(F)F)n[nH]1 | OCC1=CC(C(F)(F)F)=N[N]1 + [H] | 454 |
| methoxycarbonyl | COC(=O)c1cc(C(F)(F)F)n[nH]1 | COC(=O)C1=CC(C(F)(F)F)=N[N]1 + [H] | 482 |
| methyl | Cc1cc(C(F)(F)F)n[nH]1 | CC1=CC(C(F)(F)F)=N[N]1 + [H] | 449 |
| 2-thienyl | FC(F)(F)c1cc(-c2cccs2)[nH]n1 | FC(F)(F)C1=N[N]C(c2cccs2)=C1 + [H] | 409 |
| 4-methoxyphenyl | COc1ccc(-c2cc(C(F)(F)F)n[nH]2)cc1 | COc1ccc(C2=CC(C(F)(F)F)=N[N]2)cc1 + [H] | 414 |
| acetoxy | CC(=O)Oc1cc(C(F)(F)F)n[nH]1 | CC(=O)OC1=CC(C(F)(F)F)=N[N]1 + [H] | 436 |
| amino | Nc1cc(C(F)(F)F)n[nH]1 | NC1=CC(C(F)(F)F)=N[N]1 + [H] | 383 |
| formyl | O=Cc1cc(C(F)(F)F)n[nH]1 | O=CC1=CC(C(F)(F)F)=N[N]1 + [H] | 480 |
| acetamido | CC(=O)Nc1cc(C(F)(F)F)n[nH]1 | CC(=O)NC1=CC(C(F)(F)F)=N[N]1 + [H] | 415 |
| vinyl | C=Cc1cc(C(F)(F)F)n[nH]1 | C=CC1=CC(C(F)(F)F)=N[N]1 + [H] | 426 |
| bromo | FC(F)(F)c1cc(Br)[nH]n1 | FC(F)(F)C1=N[N]C(Br)=C1 + [H] | 445 |

| substituent | molecule | product | bond dissociation enthalpy (kJ/mol) |
| --- | --- | --- | --- |
| carboxy | C#Cc1ccccc1C(=O)O | C#Cc1[c]cccc1C(=O)O + [H] | 478 |
| trifluoromethyl | C#Cc1ccccc1C(F)(F)F | C#Cc1[c]cccc1C(F)(F)F + [H] | 479 |
| acetoxy | C#Cc1ccccc1OC(C)=O | C#Cc1[c]cccc1OC(C)=O + [H] | 478 |
| phenyl | C#Cc1ccccc1-c1ccccc1 | C#Cc1[c]cccc1-c1ccccc1 + [H] | 476 |
| bromo | C#Cc1ccccc1Br | C#Cc1[c]cccc1Br + [H] | 477 |
| formyl | C#Cc1ccccc1C=O | C#Cc1[c]cccc1C=O + [H] | 478 |
| hydroxy | C#Cc1ccccc1O | C#Cc1[c]cccc1O + [H] | 476 |
| fluoro | C#Cc1ccccc1F | C#Cc1[c]cccc1F + [H] | 478 |
| acetyl | C#Cc1ccccc1C(C)=O | C#Cc1[c]cccc1C(C)=O + [H] | 477 |
| benzyl | C#Cc1ccccc1Cc1ccccc1 | C#Cc1[c]cccc1Cc1ccccc1 + [H] | 476 |
| methyl | C#Cc1ccccc1C | C#Cc1[c]cccc1C + [H] | 476 |
| chloro | C#Cc1ccccc1Cl | C#Cc1[c]cccc1Cl + [H] | 477 |